## Bonds broken and formed (computed, gas phase, 298.15 K, bond dissociation enthalpies in kJ/mol, ±2 kJ/mol)

COC(=O)N1C(=O)CC(=O)NC1=O + [H][H] (hydrogen) → C (methane) + O=C1CC(=O)N(C(=O)O)C(=O)N1; broken C-O in COC(=O)N1C(=O)CC(=O)NC1=O 378.1, H-H in [H][H] (hydrogen) 435.4; formed C-H in C (methane) 438.0, O-H in O=C1CC(=O)N(C(=O)O)C(=O)N1 467.3; ΔH 813.5 - 905.3 = -91.8 kJ/mol